Electron affinities of radicals, calculated (gas phase, 298.15 K, from a machine-learned potential, ±0.019 eV)

{"radical": "CC(F)CCC[NH]", "anion": "CC(F)CCC[NH-]", "electron_affinity_ev": 0.912}
{"radical": "CC(F)C[CH]C#N", "anion": "CC(F)C[CH-]C#N", "electron_affinity_ev": 1.662}
{"radical": "CC(Cl)C[CH]C(N)=O", "anion": "CC(Cl)C[CH-]C(N)=O", "electron_affinity_ev": 1.854}
{"radical": "CC(F)C[CH]C=O", "anion": "CC(F)C[CH-]C=O", "electron_affinity_ev": 2.058}
{"radical": "CC(F)CC[S]", "anion": "CC(F)CC[S-]", "electron_affinity_ev": 2.235}
{"radical": "CC(Cl)CC[S]", "anion": "CC(Cl)CC[S-]", "electron_affinity_ev": 2.314}
{"radical": "CC(Cl)C[CH]S(C)(=O)=O", "anion": "CC(Cl)C[CH-]S(C)(=O)=O", "electron_affinity_ev": 2.330}
{"radical": "[CH2]S(=O)(=O)CCC(C)Cl", "anion": "[CH2-]S(=O)(=O)CCC(C)Cl", "electron_affinity_ev": 2.452}
{"radical": "CC(Cl)CCC([NH])=O", "anion": "CC(Cl)CCC([NH-])=O", "electron_affinity_ev": 3.066}